**Computed conformers (gas phase, atoms numbered as in the SMILES, hydrogens last, ±0.004 eV)**

NC[C@H]([C@H]1CCOCS1)[C@@H]1C[C@@H](CCO)CNCS1:

{"conformer": "1", "shape": "H20-N1-C2-C3 57°; N1-C2-C3-C4 178°; C2-C3-C4-C5 61°; C2-C3-C10-C11 56°; C11-C12-C13-C14 -60°; C3 on C4 equatorial", "delta_e_ev": 0.000}
{"conformer": "2", "shape": "H20-N1-C2-C3 50°; N1-C2-C3-C4 64°; C2-C3-C4-C5 -83°; C2-C3-C10-C11 -50°; C11-C12-C13-C14 -60°; C3 on C4 equatorial", "delta_e_ev": 0.015}
{"conformer": "3", "shape": "H20-N1-C2-C3 -93°; N1-C2-C3-C4 -174°; C2-C3-C4-C5 -35°; C2-C3-C10-C11 -164°; C11-C12-C13-C14 -95°; C3 on C4 equatorial", "delta_e_ev": 0.017}
{"conformer": "4", "shape": "H20-N1-C2-C3 -54°; N1-C2-C3-C4 -162°; C2-C3-C4-C5 164°; C2-C3-C10-C11 31°; C11-C12-C13-C14 -57°; C3 on C4 equatorial", "delta_e_ev": 0.041}
{"conformer": "5", "shape": "H20-N1-C2-C3 -53°; N1-C2-C3-C4 -59°; C2-C3-C4-C5 -26°; C2-C3-C10-C11 67°; C11-C12-C13-C14 -166°; C3 on C4 equatorial", "delta_e_ev": 0.121}

NC[C@H]([C@@H]1CCOCS1)[C@@H]1C[C@H](CCO)CNCS1:

{"conformer": "1", "shape": "H20-N1-C2-C3 -74°; N1-C2-C3-C4 53°; C2-C3-C4-C5 174°; C2-C3-C10-C11 74°; C11-C12-C13-C14 84°; C3 on C4 equatorial", "delta_e_ev": 0.000}
{"conformer": "2", "shape": "H20-N1-C2-C3 175°; N1-C2-C3-C4 -63°; C2-C3-C4-C5 -74°; C2-C3-C10-C11 41°; C11-C12-C13-C14 169°; C3 on C4 equatorial", "delta_e_ev": 0.132}
{"conformer": "3", "shape": "H20-N1-C2-C3 -58°; N1-C2-C3-C4 -96°; C2-C3-C4-C5 -174°; C2-C3-C10-C11 58°; C11-C12-C13-C14 178°; C3 on C4 equatorial", "delta_e_ev": 0.177}
{"conformer": "4", "shape": "H20-N1-C2-C3 -70°; N1-C2-C3-C4 -179°; C2-C3-C4-C5 57°; C2-C3-C10-C11 177°; C11-C12-C13-C14 69°", "delta_e_ev": 0.179}
{"conformer": "5", "shape": "H20-N1-C2-C3 -70°; N1-C2-C3-C4 -179°; C2-C3-C4-C5 56°; C2-C3-C10-C11 176°; C11-C12-C13-C14 -63°", "delta_e_ev": 0.209}

NC[C@H]([C@@H]1CN1)[C@@H](O)S(N)(=O)=O:

{"conformer": "1", "shape": "H13-N1-C2-C3 -110°; N1-C2-C3-C4 174°; C2-C3-C4-C5 146°; C2-C3-C7-O8 -67°; C3-C7-O8-H23 37°; hydrogen bond O8-H···N1 1.85 Å", "delta_e_ev": 0.000}
{"conformer": "2", "shape": "H13-N1-C2-C3 -108°; N1-C2-C3-C4 176°; C2-C3-C4-C5 149°; C2-C3-C7-O8 -68°; C3-C7-O8-H23 38°; hydrogen bond N1-H···O12 2.27 Å; hydrogen bond O8-H···N1 1.89 Å", "delta_e_ev": 0.127}
{"conformer": "3", "shape": "H13-N1-C2-C3 -168°; N1-C2-C3-C4 -170°; C2-C3-C4-C5 145°; C2-C3-C7-O8 70°; C3-C7-O8-H23 74°", "delta_e_ev": 0.186}
{"conformer": "4", "shape": "H13-N1-C2-C3 174°; N1-C2-C3-C4 -87°; C2-C3-C4-C5 26°; C2-C3-C7-O8 -48°; C3-C7-O8-H23 167°; hydrogen bond O8-H···O12 2.19 Å; hydrogen bond N10-H···N6 2.13 Å", "delta_e_ev": 0.198}
{"conformer": "5", "shape": "H13-N1-C2-C3 163°; N1-C2-C3-C4 -166°; C2-C3-C4-C5 143°; C2-C3-C7-O8 174°; C3-C7-O8-H23 166°; hydrogen bond O8-H···O11 2.18 Å; hydrogen bond N10-H···N1 2.03 Å", "delta_e_ev": 0.210}

NC[C@H](C=O)C(=O)C#C[C@]1([N+](=O)[O-])C[C@@]1(Br)C(=O)O:

{"conformer": "1", "shape": "H20-N1-C2-C3 74°; N1-C2-C3-C4 174°; C2-C3-C4-O5 -9°; C2-C3-C6-O7 -137°; C9-C10-N11-O12 75°", "delta_e_ev": 0.000}
{"conformer": "2", "shape": "H20-N1-C2-C3 -69°; N1-C2-C3-C4 -56°; C2-C3-C4-O5 147°; C2-C3-C6-O7 21°; C9-C10-N11-O12 -109°", "delta_e_ev": 0.028}
{"conformer": "3", "shape": "H20-N1-C2-C3 169°; N1-C2-C3-C4 -66°; C2-C3-C4-O5 -144°; C2-C3-C6-O7 -109°; C9-C10-N11-O12 74°", "delta_e_ev": 0.036}

NC[C@H](C=O)C(=O)C#C[C@@]1([N+](=O)[O-])C[C@]1(Br)C(=O)O:

{"conformer": "1", "shape": "H20-N1-C2-C3 -75°; N1-C2-C3-C4 70°; C2-C3-C4-O5 2°; C2-C3-C6-O7 130°; C9-C10-N11-O12 104°", "delta_e_ev": 0.000}
{"conformer": "2", "shape": "H20-N1-C2-C3 -88°; N1-C2-C3-C4 -169°; C2-C3-C4-O5 7°; C2-C3-C6-O7 -170°; C9-C10-N11-O12 -10°", "delta_e_ev": 0.014}
{"conformer": "3", "shape": "H20-N1-C2-C3 -164°; N1-C2-C3-C4 44°; C2-C3-C4-O5 -136°; C2-C3-C6-O7 -124°; C9-C10-N11-O12 172°; hydrogen bond N1-H···O13 2.30 Å", "delta_e_ev": 0.014}
{"conformer": "4", "shape": "H20-N1-C2-C3 62°; N1-C2-C3-C4 62°; C2-C3-C4-O5 -101°; C2-C3-C6-O7 -6°; C9-C10-N11-O12 -72°", "delta_e_ev": 0.064}
{"conformer": "5", "shape": "H20-N1-C2-C3 172°; N1-C2-C3-C4 -55°; C2-C3-C4-O5 143°; C2-C3-C6-O7 22°; C9-C10-N11-O12 -75°", "delta_e_ev": 0.104}

NC[C@H](CBr)NN[C@@H](Cc1cccnc1NO)c1nnsn1:

{"conformer": "1", "shape": "H23-N1-C2-C3 164°; N1-C2-C3-C4 -64°; C2-C3-C4-Br5 -67°; C2-C3-N6-N7 -177°; C3-N6-N7-C8 -149°; hydrogen bond O17-H···N14 1.87 Å", "delta_e_ev": 0.000}
{"conformer": "2", "shape": "H23-N1-C2-C3 178°; N1-C2-C3-C4 57°; C2-C3-C4-Br5 68°; C2-C3-N6-N7 -76°; C3-N6-N7-C8 102°; hydrogen bond N7-H···N19 2.18 Å; hydrogen bond O17-H···N14 1.91 Å", "delta_e_ev": 0.063}
{"conformer": "3", "shape": "H23-N1-C2-C3 -55°; N1-C2-C3-C4 -62°; C2-C3-C4-Br5 -178°; C2-C3-N6-N7 74°; C3-N6-N7-C8 -145°; hydrogen bond O17-H···N14 1.88 Å", "delta_e_ev": 0.101}
{"conformer": "4", "shape": "H23-N1-C2-C3 -69°; N1-C2-C3-C4 -175°; C2-C3-C4-Br5 73°; C2-C3-N6-N7 -167°; C3-N6-N7-C8 -176°; hydrogen bond O17-H···N19 2.13 Å", "delta_e_ev": 0.133}